# Tautomeric equilibria (calculated, gas phase, 298.15 K, ±1 kcal/mol)

tautomer A: tautomer B, ΔH (A to B) (kcal/mol), ΔG (A to B) (kcal/mol)
CP(C)c1cc(S)c2c(NC(CN)c3cnc(N)o3)c[nH]c2c1: CP(C)c1cc(S)c2c(NC(CN)c3c[nH]c(=N)o3)c[nH]c2c1, 11.1, 11.0
CP(C)c1ccc(Cc2ccc3nn[nH]c3c2)c2ccccc12: CP(C)c1ccc(Cc2ccc3n[nH]nc3c2)c2ccccc12, 0.7, 0.8
CP(C)c1ccc(Cc2ccc3nn[nH]c3c2)c2ccccc12: CP(C)c1ccc(Cc2ccc3[nH]nnc3c2)c2ccccc12, 0.6, 0.6